## Bond lengths and angles of O/N=C(\c1nnns1)[C@H](COCn1ccnn1)[C@@H]1CO1 (computed, gas phase, atoms numbered as in the SMILES, hydrogens last)

bond	length (Å)
O1-N2	1.392
N2=C3	1.285
C3-C4	1.465
C4:N5	1.318
N5:N6	1.350
N6:N7	1.283
N7:S8	1.663
C3-C9	1.509
C9-C10	1.521
C10-O11	1.425
O11-C12	1.394
C12-N13	1.446
N13:C14	1.353
C14:C15	1.369
C15:N16	1.363
N16:N17	1.299
C9-C18	1.510
C18-C19	1.460
C19-O20	1.431
S8:C4	1.702
N17:N13	1.347
O20-C18	1.429
O1-H21	0.961
C9-H22	1.091
C10-H23	1.093
C10-H24	1.090
C12-H25	1.091
C12-H26	1.086
C14-H27	1.074
C15-H28	1.074
C18-H29	1.083
C19-H30	1.082
C19-H31	1.083

angle	value (degrees)
O1-N2-C3	112.3
N2-C3-C4	124.1
N2-C3-C9	115.0
C4-C3-C9	120.8
C3-C4-N5	121.0
C3-C4-S8	128.3
N5-C4-S8	110.7
C4-N5-N6	111.9
N5-N6-N7	115.2
N6-N7-S8	111.7
N7-S8-C4	90.5
C3-C9-C10	112.0
C3-C9-C18	112.9
C10-C9-C18	110.0